Computed conformers (gas phase, atoms numbered as in the SMILES, hydrogens last, ±0.004 eV)

C#CCOCC(C)(C)c1c(CN)nnc2cnncc12:

conformer  shape                                                                                          ΔE (eV)
1          C2-C3-O4-C5 -66°; C3-O4-C5-C6 172°; O4-C5-C6-C7 -59°; C5-C6-C9-C10 13°; C9-C10-C11-N12 63°     0.000
2          C2-C3-O4-C5 71°; C3-O4-C5-C6 -161°; O4-C5-C6-C7 -174°; C5-C6-C9-C10 96°; C9-C10-C11-N12 -51°   0.027
3          C2-C3-O4-C5 -68°; C3-O4-C5-C6 180°; O4-C5-C6-C7 -64°; C5-C6-C9-C10 98°; C9-C10-C11-N12 -54°    0.029
4          C2-C3-O4-C5 -178°; C3-O4-C5-C6 -174°; O4-C5-C6-C7 59°; C5-C6-C9-C10 -13°; C9-C10-C11-N12 -62°  0.045
5          C2-C3-O4-C5 -178°; C3-O4-C5-C6 -173°; O4-C5-C6-C7 58°; C5-C6-C9-C10 -12°; C9-C10-C11-N12 -64°  0.045

C#CCOc1ccc(COc2c(O)cccc2CN)cc1:

conformer  shape                                                                                          ΔE (eV)
1          C2-C3-O4-C5 75°; C3-O4-C5-C6 -5°; C7-C8-C9-O10 93°; C8-C9-O10-C11 -73°; C9-O10-C11-C12 100°    0.000
2          C2-C3-O4-C5 -179°; C3-O4-C5-C6 -2°; C7-C8-C9-O10 84°; C8-C9-O10-C11 73°; C9-O10-C11-C12 81°    0.036
3          C2-C3-O4-C5 180°; C3-O4-C5-C6 -179°; C7-C8-C9-O10 84°; C8-C9-O10-C11 70°; C9-O10-C11-C12 83°   0.059
4          C2-C3-O4-C5 73°; C3-O4-C5-C6 178°; C7-C8-C9-O10 178°; C8-C9-O10-C11 -179°; C9-O10-C11-C12 97°  0.073

C#CCOc1ccn[nH]1:

conformer  shape                                ΔE (eV)
1          C2-C3-O4-C5 72°; C3-O4-C5-C6 0°      0.000
2          C2-C3-O4-C5 180°; C3-O4-C5-C6 0°     0.016
3          C2-C3-O4-C5 79°; C3-O4-C5-C6 127°    0.070
4          C2-C3-O4-C5 -180°; C3-O4-C5-C6 179°  0.174

C#CCOc1csnc1SC:

conformer  shape                                                ΔE (eV)
1          C2-C3-O4-C5 71°; C3-O4-C5-C6 -5°; N8-C9-S10-C11 0°   0.000
2          C2-C3-O4-C5 -180°; C3-O4-C5-C6 0°; N8-C9-S10-C11 0°  0.040
3          C2-C3-O4-C5 69°; C3-O4-C5-C6 -98°; N8-C9-S10-C11 4°  0.063